**Calculated geometry and vibrations (isolated molecules, Å, at the energy minimum)**

C=CN1[C@@H](C#N)CCC[C@H]1NC(C)=O, C10H15N3O

Vibrational wavenumbers, cm⁻¹: 14, 48, 64, 85, 94, 132, 152, 188, 218, 252, 272, 281, 361, 384, 420, 449, 494, 523, 564, 590, 614, 630, 639, 645, 728, 801, 828, 843, 877, 903, 941, 956, 987, 1001, 1018, 1037, 1062, 1065, 1102, 1108, 1139, 1173, 1200, 1221, 1270, 1300, 1309, 1331, 1348, 1361, 1371, 1377, 1395, 1399, 1408, 1436, 1470, 1477, 1481, 1492, 1498, 1508, 1545, 1685, 1754, 2271, 3033, 3053, 3053, 3055, 3080, 3096, 3110, 3113, 3116, 3128, 3167, 3172, 3189, 3263, 3625
Zero-point energy: 645.0 kJ/mol
Entropy at 298.15 K (vibrations below 60 cm^-1 counted as 60): 495.6 J/(mol K)
Rotational constants (GHz): 0.908, 0.601, 0.541

29
C=CN1[C@@H](C#N)CCC[C@H]1NC(C)=O
C -0.7495 0.4288 -2.9374
C -0.1691 -0.4069 -2.0701
N 0.6906 -0.0707 -1.0201
C 0.8979 1.3407 -0.7769
C -0.3078 2.0027 -0.2078
N -1.2276 2.4777 0.3097
C 2.0876 1.5686 0.1569
C 1.9258 0.7694 1.4406
C 1.7504 -0.7039 1.0982
C 0.5784 -0.9368 0.1556
N -0.6960 -0.8071 0.8405
C -1.7354 -1.6549 0.5657
C -3.0432 -1.2770 1.2130
O -1.6014 -2.6574 -0.1124
H -0.6646 1.5038 -2.8867
H -1.3405 0.0160 -3.7388
H -0.3386 -1.4731 -2.1437
H 1.0968 1.8124 -1.7390
H 2.1837 2.6350 0.3575
H 2.9813 1.2394 -0.3748
H 1.0634 1.1414 2.0013
H 2.7959 0.9075 2.0812
H 1.5956 -1.3042 1.9931
H 2.6534 -1.0640 0.6022
H 0.5952 -1.9597 -0.2133
H -0.9272 0.0715 1.2720
H -3.0766 -1.6980 2.2172
H -3.1649 -0.1975 1.2845
H -3.8538 -1.7038 0.6320

C=CN1[C@@H](C(=C)F)C[C@@H]2C[C@@H](OCC)[C@]3([C@@H](O)Cl)CC[C@@]213, C16H23ClFNO2

Vibrational wavenumbers, cm⁻¹: 34, 41, 50, 66, 68, 84, 97, 109, 136, 145, 192, 208, 212, 239, 245, 255, 269, 276, 294, 312, 316, 352, 371, 382, 424, 442, 459, 483, 507, 539, 554, 584, 601, 671, 682, 701, 724, 729, 750, 756, 774, 822, 825, 840, 872, 873, 885, 930, 936, 944, 952, 979, 984, 991, 1006, 1011, 1022, 1037, 1059, 1085, 1104, 1122, 1129, 1143, 1158, 1160, 1189, 1193, 1199, 1216, 1230, 1234, 1245, 1252, 1262, 1275, 1283, 1293, 1297, 1305, 1309, 1314, 1336, 1342, 1357, 1370, 1378, 1391, 1408, 1409, 1437, 1446, 1448, 1468, 1476, 1490, 1492, 1505, 1507, 1509, 1531, 1678, 1732, 2992, 3015, 3025, 3029, 3033, 3048, 3059, 3062, 3066, 3072, 3114, 3116, 3126, 3128, 3129, 3133, 3138, 3168, 3181, 3214, 3261, 3286, 3831
Zero-point energy: 975.2 kJ/mol
Entropy at 298.15 K (vibrations below 60 cm^-1 counted as 60): 623.6 J/(mol K)
Rotational constants (GHz): 0.408, 0.224, 0.188

44
C=CN1[C@@H](C(=C)F)C[C@@H]2C[C@@H](OCC)[C@]3([C@@H](O)Cl)CC[C@@]213
C 1.2991 3.2932 -2.2147
C 1.3550 2.2144 -1.4216
N 0.2817 1.5943 -0.7960
C -0.9576 2.3741 -0.6295
C -1.9019 2.1629 -1.7716
C -1.8132 1.3118 -2.7806
F -2.9668 2.9928 -1.6744
C -1.5784 1.9032 0.7159
C -0.9593 0.5266 0.8004
C -0.8608 -0.4398 1.9621
C 0.1456 -1.4475 1.3615
O -0.5089 -2.2726 0.4123
C -1.0262 -3.4626 0.9816
C -1.7014 -4.2517 -0.1123
C 1.2051 -0.5908 0.6303
C 1.8537 -1.3234 -0.5102
O 2.8253 -0.5230 -1.0874
Cl 2.6310 -2.8494 0.1285
C 2.1489 0.0843 1.6498
C 1.3909 1.4203 1.5057
C 0.4788 0.8073 0.4090
H 0.3789 3.8049 -2.4536
H 2.2079 3.6527 -2.6701
H 2.2961 1.7103 -1.2576
H -0.7231 3.4431 -0.5904
H -2.5822 1.2698 -3.5354
H -0.9477 0.6736 -2.8432
H -1.2458 2.5490 1.5292
H -2.6653 1.9173 0.6803
H -1.3676 -0.0534 -0.0342
H -1.7991 -0.9315 2.2128
H -0.4625 0.0232 2.8665
H 0.6304 -2.0755 2.1146
H -0.2033 -4.0342 1.4239
H -1.7368 -3.2218 1.7800
H -2.5203 -3.6807 -0.5457
H -0.9882 -4.4892 -0.8994
H -2.0995 -5.1829 0.2879
H 1.1219 -1.6837 -1.2267
H 3.1810 -0.9786 -1.8544
H 3.1755 0.1316 1.2962
H 2.1344 -0.3707 2.6390
H 2.0066 2.2333 1.1257
H 0.8680 1.7688 2.3958

C=CN1[C@@H](O)SCC[C@@]1(N)S(C)(=O)=O, C7H14N2O3S2

Vibrational wavenumbers, cm⁻¹: 53, 69, 98, 159, 168, 190, 203, 217, 246, 248, 261, 299, 321, 339, 344, 388, 412, 428, 445, 485, 500, 539, 556, 580, 638, 682, 714, 719, 745, 802, 851, 858, 881, 909, 965, 969, 976, 1010, 1023, 1043, 1071, 1079, 1130, 1160, 1186, 1210, 1237, 1275, 1306, 1328, 1341, 1349, 1355, 1358, 1399, 1416, 1454, 1458, 1460, 1470, 1477, 1479, 1665, 1677, 3059, 3061, 3070, 3112, 3120, 3129, 3165, 3168, 3180, 3205, 3265, 3503, 3585, 3669
Zero-point energy: 592.0 kJ/mol
Entropy at 298.15 K (vibrations below 60 cm^-1 counted as 60): 493.6 J/(mol K)
Rotational constants (GHz): 0.732, 0.567, 0.487

28
C=CN1[C@@H](O)SCC[C@@]1(N)S(C)(=O)=O
C -2.5929 1.4356 0.0134
C -1.4662 1.0978 -0.6243
N -0.2413 0.7885 -0.0142
C -0.0911 1.2365 1.3553
O -0.6567 0.4177 2.3360
S 1.6508 1.5940 1.7839
C 2.3646 1.4608 0.1363
C 2.1259 0.0678 -0.4056
C 0.6197 -0.2048 -0.6159
N 0.3648 -0.2995 -2.0304
S 0.3205 -1.8900 0.1480
C -1.4351 -2.1063 0.1162
O 0.7216 -1.8703 1.5358
O 0.9299 -2.8541 -0.7289
H -3.4410 1.7584 -0.5696
H -2.6874 1.4141 1.0885
H -1.4287 1.1217 -1.7032
H -0.6445 2.1691 1.4069
H -0.1046 -0.3762 2.4074
H 3.4307 1.6441 0.2585
H 1.9542 2.2259 -0.5199
H 2.5562 -0.6550 0.2867
H 2.6147 -0.0537 -1.3721
H 1.0023 -0.9840 -2.4177
H -0.5716 -0.6275 -2.2309
H -1.5950 -3.1044 0.5191
H -1.8971 -1.3507 0.7452
H -1.8029 -2.0556 -0.9045